Relaxed molecules, calculated positions (pm). Atoms in no particular order

H1: at (123.1, 192.7, -31.8)
H2: at (-442.6, -212.7, 124.6)
C3: at (266.0, 56.1, 24.3)
H4: at (-125.3, 146.6, -33.5)
C5: at (-101.9, 42.2, -51.3)
H6: at (-369.4, -326.3, 11.2)
O7: at (-23.4, 21.0, -171.4)
N8: at (139.4, 95.9, -10.7)
H9: at (-487.5, -208.2, -45.9)
H10: at (460.7, 138.4, 9.6)
C11: at (39.1, 2.9, -45.1)
C12: at (-405.0, -224.1, 23.1)
C13: at (-208.2, -51.1, -24.9)
H14: at (332.9, 261.8, 1.5)
C15: at (363.7, 168.5, 47.9)
C16: at (-297.4, -129.0, -2.6)
H17: at (66.7, -98.3, -19.6)
O18: at (295.8, -60.6, 39.3)
H19: at (373.1, 184.1, 155.3)

SMILES: CC#C[C@@H]1O[C@H]1NC(C)=O

C1: at (-225.4, 106.4, -105.5)
H2: at (-80.4, 269.5, 62.6)
C3: at (-189.6, -91.2, 41.8)
H4: at (-168.8, -125.4, -228.8)
C5: at (-81.2, -79.0, -183.2)
H6: at (-34.1, -14.6, -257.6)
H7: at (456.0, -60.0, 140.6)
S8: at (262.6, 56.1, 73.3)
H9: at (-279.7, -135.0, -1.1)
H10: at (-217.7, -37.2, 132.2)
H11: at (-179.7, 180.0, -171.9)
C12: at (-41.2, 174.8, 103.0)
H13: at (71.5, -53.7, 163.2)
H14: at (-11.2, -158.6, -158.4)
C15: at (-123.7, 1.2, -60.4)
O16: at (-35.7, 157.7, 222.5)
H17: at (312.5, -116.7, 230.2)
C18: at (101.2, -25.0, 62.4)
C19: at (1.2, 71.5, 0.7)
H20: at (-123.4, -173.0, 70.3)
H21: at (49.9, 125.4, -81.4)
H22: at (-306.5, 57.9, -159.8)
H23: at (-269.8, 159.1, -21.0)
O24: at (306.1, 78.9, -66.9)
H25: at (116.4, -113.2, 0.4)
C26: at (351.3, -88.0, 132.7)
H27: at (339.5, -168.3, 60.1)

SMILES: C[S@@](=O)C[C@H](C=O)C(C)(C)C